Calculated isomers (gas phase, 298.15 K, machine-learned potential, ±0.9 kJ/mol):

C10H12FN:

{"isomer": "NCC/C=C/c1cccc(F)c1", "delta_h_relative_to_the_lowest_isomer_listed_kj_per_mol": 0.0}
{"isomer": "NCC/C=C\\c1cccc(F)c1", "delta_h_relative_to_the_lowest_isomer_listed_kj_per_mol": 6.6}

C8H9NO:

{"isomer": "N#CC/C=C/C=C/[C@@H]1CO1", "delta_h_relative_to_the_lowest_isomer_listed_kj_per_mol": 0.0}
{"isomer": "N#CC/C=C\\C=C\\[C@@H]1CO1", "delta_h_relative_to_the_lowest_isomer_listed_kj_per_mol": 9.0}
{"isomer": "N#CC/C=C/C=C\\[C@@H]1CO1", "delta_h_relative_to_the_lowest_isomer_listed_kj_per_mol": 10.0}
{"isomer": "N#CC/C=C\\C=C/[C@@H]1CO1", "delta_h_relative_to_the_lowest_isomer_listed_kj_per_mol": 16.3}